Deprotonation enthalpies, computed (isolated molecules, 298.15 K, machine-learned potential, ±0.03 eV)

NCC(=O)Nc1cccc(-c2ccccc2)c1:

| ion formed | atom | deprotonation enthalpy (eV) |
| --- | --- | --- |
| NCC(=O)[N-]c1cccc(-c2ccccc2)c1 | N | 14.957 |
| N[CH-]C(=O)Nc1cccc(-c2ccccc2)c1 | C | 15.895 |

NCC(=O)Nc1cccc(Br)c1:

| ion formed | atom | deprotonation enthalpy (eV) |
| --- | --- | --- |
| NCC(=O)[N-]c1cccc(Br)c1 | N | 14.817 |
| N[CH-]C(=O)Nc1cccc(Br)c1 | C | 15.772 |

NCC(=O)Nc1cccc(C2CC2)c1:

| ion formed | atom | deprotonation enthalpy (eV) |
| --- | --- | --- |
| NCC(=O)[N-]c1cccc(C2CC2)c1 | N | 15.091 |
| N[CH-]C(=O)Nc1cccc(C2CC2)c1 | C | 15.951 |